Calculated conformers of NCCC(=O)CCc1ccccc1 (gas phase, atoms numbered as in the SMILES, hydrogens last, ±0.4 kJ/mol)

conformer	shape	energy above the lowest (kJ/mol)
1	H14-N1-C2-C3 -79°; N1-C2-C3-C4 65°; C2-C3-C4-O5 81°; C3-C4-C6-C7 152°; C4-C6-C7-C8 -71°	0.00
2	H14-N1-C2-C3 -59°; N1-C2-C3-C4 -66°; C2-C3-C4-O5 1°; C3-C4-C6-C7 -176°; C4-C6-C7-C8 -176°	4.73
3	H14-N1-C2-C3 -73°; N1-C2-C3-C4 67°; C2-C3-C4-O5 0°; C3-C4-C6-C7 175°; C4-C6-C7-C8 172°	5.90
4	H14-N1-C2-C3 68°; N1-C2-C3-C4 175°; C2-C3-C4-O5 -7°; C3-C4-C6-C7 148°; C4-C6-C7-C8 -70°	6.37
5	H14-N1-C2-C3 -67°; N1-C2-C3-C4 -177°; C2-C3-C4-O5 2°; C3-C4-C6-C7 -119°; C4-C6-C7-C8 63°	6.49